**Tautomeric equilibria, calculated (gas phase, 298.15 K, ±0.9 kcal/mol)**

| tautomer A | tautomer B | ΔH (A to B) (kcal/mol) | ΔG (A to B) (kcal/mol) | B at equilibrium (%) |
| --- | --- | --- | --- | --- |
| OC=CC(CCn1cc(C(F)(F)F)nn1)Nc1ccon1 | OC=CC(CCn1cc(C(F)(F)F)nn1)N=c1cco[nH]1 | 15.2 | 15.5 | <1 |
| OC=CC(CCn1cc(C(F)(F)F)nn1)Nc1ccon1 | O=CCC(CCn1cc(C(F)(F)F)nn1)Nc1ccon1 | -4.2 | -5.3 | >99 |
| OC=CC(CCn1cc(C(F)(F)F)nn1)Nc1ccon1 | O=CCC(CCn1cc(C(F)(F)F)nn1)N=c1cco[nH]1 | 11.5 | 10.4 | <1 |